## Torsional energies, calculated (isolated molecules, the rest relaxed at each angle, atoms numbered as in the SMILES, hydrogens last, ±0.4 kJ/mol)

### CC#CCC=O

| C3-C4-C5-O6 angle (degrees) | energy (kJ/mol) |
| --- | --- |
| 0 | 3.5 |
| 15 | 4.6 |
| 30 | 7.3 |
| 45 | 10.1 |
| 60 | 11.2 |
| 75 | 9.5 |
| 90 | 6.2 |
| 105 | 3.0 |
| 120 | 0.9 |
| 135 | 0.0 |
| 150 | 0.2 |
| 165 | 0.8 |
| 180 | 1.2 |
| 195 | 0.8 |
| 210 | 0.2 |
| 225 | 0.0 |
| 240 | 0.9 |
| 255 | 3.0 |
| 270 | 6.2 |
| 285 | 9.5 |
| 300 | 11.2 |
| 315 | 10.1 |
| 330 | 7.3 |
| 345 | 4.6 |

### C[C@@H](O)Br

| C1-C2-O3-H9 angle (degrees) | energy (kJ/mol) |
| --- | --- |
| 0 | 12.9 |
| 15 | 8.4 |
| 30 | 4.5 |
| 45 | 2.2 |
| 60 | 2.1 |
| 75 | 4.2 |
| 90 | 7.4 |
| 105 | 10.1 |
| 120 | 10.8 |
| 135 | 8.8 |
| 150 | 5.0 |
| 165 | 1.6 |
| 180 | 0.0 |
| 195 | 1.0 |
| 210 | 4.4 |
| 225 | 9.2 |
| 240 | 14.1 |
| 255 | 17.8 |
| 270 | 19.7 |
| 285 | 20.3 |
| 300 | 20.2 |
| 315 | 19.8 |
| 330 | 18.7 |
| 345 | 16.5 |